## Conformers, computed (isolated molecules, atoms numbered as in the SMILES, hydrogens last, from a machine-learned potential, ±0.1 kcal/mol)

### N=C(CN)CCC(=O)O

{"conformer": "1", "shape": "N1-C2-C3-N4 10°; C2-C3-N4-H13 87°; N1-C2-C5-C6 16°; C2-C5-C6-C7 -80°; C5-C6-C7-O8 -112°; hydrogen bond N1-H···N4 2.19 Å; hydrogen bond O9-H···N1 1.77 Å", "energy_above_the_lowest_kcal_per_mol": 0.00}
{"conformer": "2", "shape": "N1-C2-C3-N4 -5°; C2-C3-N4-H13 158°; N1-C2-C5-C6 41°; C2-C5-C6-C7 66°; C5-C6-C7-O8 1°; hydrogen bond N1-H···N4 2.22 Å", "energy_above_the_lowest_kcal_per_mol": 0.95}
{"conformer": "3", "shape": "N1-C2-C3-N4 -3°; C2-C3-N4-H13 -59°; N1-C2-C5-C6 -21°; C2-C5-C6-C7 -67°; C5-C6-C7-O8 -13°", "energy_above_the_lowest_kcal_per_mol": 1.33}

### CCc1cccc(C(=O)CCl)c1

{"conformer": "1", "shape": "C1-C2-C3-C4 -94°; C6-C7-C8-O9 -174°; C7-C8-C10-Cl11 69°", "energy_above_the_lowest_kcal_per_mol": 0.00}
{"conformer": "2", "shape": "C1-C2-C3-C4 82°; C6-C7-C8-O9 4°; C7-C8-C10-Cl11 70°", "energy_above_the_lowest_kcal_per_mol": 0.01}
{"conformer": "3", "shape": "C1-C2-C3-C4 78°; C6-C7-C8-O9 -173°; C7-C8-C10-Cl11 69°", "energy_above_the_lowest_kcal_per_mol": 0.03}
{"conformer": "4", "shape": "C1-C2-C3-C4 -85°; C6-C7-C8-O9 4°; C7-C8-C10-Cl11 69°", "energy_above_the_lowest_kcal_per_mol": 0.08}
{"conformer": "5", "shape": "C1-C2-C3-C4 90°; C6-C7-C8-O9 0°; C7-C8-C10-Cl11 -179°", "energy_above_the_lowest_kcal_per_mol": 0.88}

### c1ccc(COc2ccncc2)cc1

{"conformer": "1", "shape": "C3-C4-C5-O6 29°; C4-C5-O6-C7 74°; C5-O6-C7-C8 176°", "energy_above_the_lowest_kcal_per_mol": 0.00}
{"conformer": "2", "shape": "C3-C4-C5-O6 89°; C4-C5-O6-C7 180°; C5-O6-C7-C8 0°", "energy_above_the_lowest_kcal_per_mol": 0.54}
{"conformer": "3", "shape": "C3-C4-C5-O6 63°; C4-C5-O6-C7 -179°; C5-O6-C7-C8 0°", "energy_above_the_lowest_kcal_per_mol": 0.56}
{"conformer": "4", "shape": "C3-C4-C5-O6 95°; C4-C5-O6-C7 -176°; C5-O6-C7-C8 179°", "energy_above_the_lowest_kcal_per_mol": 0.58}
{"conformer": "5", "shape": "C3-C4-C5-O6 158°; C4-C5-O6-C7 178°; C5-O6-C7-C8 2°", "energy_above_the_lowest_kcal_per_mol": 0.72}

### CC(=O)C/N=C\c1ccco1

{"conformer": "1", "shape": "C1-C2-C4-N5 18°; C2-C4-N5-C6 178°; N5-C6-C7-C8 1°", "energy_above_the_lowest_kcal_per_mol": 0.00}
{"conformer": "2", "shape": "C1-C2-C4-N5 41°; C2-C4-N5-C6 89°; N5-C6-C7-C8 -16°", "energy_above_the_lowest_kcal_per_mol": 0.05}
{"conformer": "3", "shape": "C1-C2-C4-N5 -37°; C2-C4-N5-C6 -87°; N5-C6-C7-C8 14°", "energy_above_the_lowest_kcal_per_mol": 0.07}
{"conformer": "4", "shape": "C1-C2-C4-N5 47°; C2-C4-N5-C6 92°; N5-C6-C7-C8 -19°", "energy_above_the_lowest_kcal_per_mol": 0.08}